# Interaction energies (computed, gas phase, molecules kept rigid in the shapes that they have in contact, zero with the same shapes far apart, ±0.004 eV)

## SCCBr and O=c1cccc[nH]1 (2-pyridone), Br···H

distance (Å): interaction energy (eV)
2.16: -0.240
2.36: -0.411
2.56: -0.451
2.76: -0.429
2.96: -0.383
3.26: -0.305
3.56: -0.236
4.06: -0.152
4.56: -0.100
5.56: -0.047
6.56: -0.024
8.56: -0.009

## CC1C=C1 and CC(N)=O (acetamide), C···N

2.97: -0.085
3.17: -0.162
3.37: -0.180
3.57: -0.169
3.77: -0.148
4.07: -0.113
4.37: -0.083
4.87: -0.049
5.37: -0.029
6.37: -0.011
7.37: -0.005
9.37: -0.002

## Fc1ccc[nH]1 and c1cnc[nH]1, H···N

1.53: -0.188
1.73: -0.409
1.93: -0.459
2.13: -0.432
2.33: -0.379
2.63: -0.294
2.93: -0.222
3.43: -0.140
3.93: -0.091
4.93: -0.044
5.93: -0.024
7.93: -0.010

## [F-] (fluoride) and C=CC=O (acrolein), F···H

1.34: -0.776
1.54: -1.045
1.74: -1.106
1.94: -1.069
2.14: -0.990
2.44: -0.847
2.74: -0.708
3.24: -0.512
3.74: -0.370
4.74: -0.200
5.74: -0.114
7.74: -0.039

## S=CCBr and S (hydrogen sulfide), Br···S

3.74: -0.089
3.94: -0.133
4.14: -0.144
4.34: -0.138
4.54: -0.124
4.84: -0.099
5.14: -0.076
5.64: -0.048
6.14: -0.030
7.14: -0.013
8.14: -0.006
10.14: -0.002

## CCC(C)=C=O and CC=O (acetaldehyde), C···C

2.74: -0.093
2.94: -0.189
3.14: -0.211
3.34: -0.198
3.54: -0.173
3.84: -0.133
4.14: -0.100
4.64: -0.062
5.14: -0.040
6.14: -0.020
7.14: -0.011
9.14: -0.005